Conformers, calculated (gas phase, atoms numbered as in the SMILES, hydrogens last, ±0.1 kcal/mol)

C#CC1(N(C)[C@@H]2CC[C@@](/C=N\O)(OCO)[C@H](C(F)(F)F)C2)CC1

conformer: shape, relative energy (kcal/mol)
1: C2-C3-N4-C5 64°; C3-N4-C6-C7 -148°; C8-C9-C10-N11 146°; C10-N11-O12-H34 173°; C8-C9-O13-C14 -46°; N4 on C6 equatorial; C10 on C9 axial; O13 on C9 equatorial; C17 on C16 equatorial; hydrogen bond O15-H···O12 2.05 Å, 0.00
2: C2-C3-N4-C5 69°; C3-N4-C6-C7 -49°; C8-C9-C10-N11 32°; C10-N11-O12-H34 180°; C8-C9-O13-C14 -65°; N4 on C6 equatorial; C10 on C9 axial; O13 on C9 equatorial; C17 on C16 equatorial, 1.21
3: C2-C3-N4-C5 62°; C3-N4-C6-C7 -151°; C8-C9-C10-N11 62°; C10-N11-O12-H34 179°; C8-C9-O13-C14 45°; N4 on C6 equatorial; C10 on C9 axial; O13 on C9 equatorial; C17 on C16 equatorial, 3.44
4: C2-C3-N4-C5 71°; C3-N4-C6-C7 -54°; C8-C9-C10-N11 164°; C10-N11-O12-H34 177°; C8-C9-O13-C14 -65°, 3.45

C[C@@H]1CCN[C@]1(C)C(F)(F)F

1: N5-C6-C8-F9 54°, 0.00
2: N5-C6-C8-F9 -63°, 0.37
3: N5-C6-C8-F9 -172°, 2.75

C=C(F)CO/C=C/CO

1: C1-C2-C4-O5 1°; C2-C4-O5-C6 -180°; C4-O5-C6-C7 1°; C6-C7-C8-O9 118°; C7-C8-O9-H18 -52°, 0.00
2: C1-C2-C4-O5 5°; C2-C4-O5-C6 82°; C4-O5-C6-C7 -5°; C6-C7-C8-O9 117°; C7-C8-O9-H18 -50°, 0.68
3: C1-C2-C4-O5 4°; C2-C4-O5-C6 82°; C4-O5-C6-C7 -6°; C6-C7-C8-O9 -115°; C7-C8-O9-H18 53°, 0.70
4: C1-C2-C4-O5 2°; C2-C4-O5-C6 180°; C4-O5-C6-C7 2°; C6-C7-C8-O9 117°; C7-C8-O9-H18 169°, 1.18
5: C1-C2-C4-O5 -128°; C2-C4-O5-C6 77°; C4-O5-C6-C7 0°; C6-C7-C8-O9 -116°; C7-C8-O9-H18 53°, 1.19

18
C=C(F)CO/C=C/CO conformer 1, 0.00 kcal/mol
C -2.360 -0.633 2.571
C -2.027 0.414 1.838
F -2.687 1.583 1.958
C -0.954 0.539 0.812
O -0.299 -0.701 0.687
C 0.713 -0.741 -0.213
C 1.173 0.254 -0.976
C 2.303 0.027 -1.925
O 1.923 0.239 -3.280
H -1.812 -1.552 2.451
H -3.171 -0.569 3.278
H -0.250 1.320 1.115
H -1.399 0.840 -0.142
H 1.148 -1.730 -0.246
H 0.739 1.244 -0.952
H 3.108 0.736 -1.744
H 2.709 -0.980 -1.787
H 1.141 -0.290 -3.445

18
C=C(F)CO/C=C/CO conformer 2, 0.68 kcal/mol
C -0.399 1.228 2.064
C -0.754 -0.044 2.063
F -0.479 -0.843 3.115
C -1.495 -0.812 1.014
O -1.741 -0.055 -0.150
C -0.733 0.031 -1.057
C 0.513 -0.438 -0.961
C 1.484 -0.247 -2.078
O 2.596 0.555 -1.691
H 0.124 1.654 2.904
H -0.638 1.837 1.208
H -2.471 -1.095 1.405
H -0.947 -1.728 0.777
H -1.075 0.554 -1.941
H 0.876 -0.926 -0.068
H 0.975 0.185 -2.945
H 1.916 -1.197 -2.386
H 2.247 1.343 -1.271

18
C=C(F)CO/C=C/CO conformer 3, 0.70 kcal/mol
C -0.166 0.594 -2.543
C -0.778 -0.482 -2.083
F -2.027 -0.797 -2.485
C -0.273 -1.512 -1.122
O 1.001 -1.204 -0.602
C 1.049 -0.342 0.447
C 0.051 0.351 0.999
C 0.298 1.229 2.181
O -0.392 0.780 3.343
H -0.656 1.246 -3.248
H 0.830 0.818 -2.201
H -0.166 -2.461 -1.645
H -1.002 -1.650 -0.320
H 2.064 -0.263 0.814
H -0.962 0.297 0.623
H -0.080 2.234 2.001
H 1.372 1.304 2.370
H -0.163 -0.143 3.471

18
C=C(F)CO/C=C/CO conformer 4, 1.18 kcal/mol
C -1.479 3.274 0.382
C -1.709 2.073 0.882
F -2.689 1.870 1.785
C -1.012 0.789 0.591
O 0.024 1.034 -0.330
C 0.752 -0.050 -0.692
C 0.577 -1.317 -0.311
C 1.472 -2.394 -0.815
O 2.163 -2.957 0.298
H -2.074 4.119 0.688
H -0.688 3.395 -0.338
H -1.731 0.070 0.183
H -0.612 0.371 1.520
H 1.541 0.236 -1.374
H -0.198 -1.606 0.383
H 2.177 -1.982 -1.542
H 0.882 -3.168 -1.315
H 2.606 -3.755 0.004